# Computed interaction energies (gas phase, molecules kept rigid in the shapes that they have in contact, zero with the same shapes far apart, ±0.1 kcal/mol)

## N/N=C/S and water, O, N···H

distance (Å),energy (kcal/mol)
1.63,-1.4
1.83,-5.5
2.03,-6.4
2.23,-6.0
2.43,-5.1
2.73,-3.7
3.03,-2.6
3.53,-1.4
4.03,-0.8
5.03,-0.3
6.03,-0.1
8.03,0.0

## pyridinium, c1cc[nH+]cc1 and methanol, CO, H···O

distance (Å),energy (kcal/mol)
1.25,-8.2
1.45,-17.5
1.65,-19.4
1.85,-18.4
2.05,-16.4
2.35,-13.3
2.65,-10.6
3.15,-7.6
3.65,-5.7
4.65,-3.6
5.65,-2.4
7.65,-1.4

## CC/C=C/CO and trimethylamine, CN(C)C, H···N

distance (Å),energy (kcal/mol)
1.47,-2.9
1.67,-8.4
1.87,-9.6
2.07,-9.0
2.27,-7.7
2.57,-5.8
2.87,-4.1
3.37,-2.4
3.87,-1.4
4.87,-0.6
5.87,-0.3
7.87,-0.1

## ethylene oxide, C1CO1 and fluorine, FF, O···F

distance (Å),energy (kcal/mol)
2.16,0.0
2.36,-1.6
2.56,-2.0
2.76,-1.8
2.96,-1.5
3.26,-1.1
3.56,-0.7
4.06,-0.4
4.56,-0.2
5.56,0.0
6.56,0.0
8.56,0.0

## CC(=O)SCS and fluoromethane, CF, S···F

distance (Å),energy (kcal/mol)
3.14,-1.6
3.34,-3.0
3.54,-3.3
3.74,-3.1
3.94,-2.7
4.24,-2.1
4.54,-1.6
5.04,-0.9
5.54,-0.6
6.54,-0.2
7.54,-0.1
9.54,0.0

## C#CCC(Cl)Cl and ethylene, C=C, Cl···C

distance (Å),energy (kcal/mol)
3.39,-1.5
3.59,-2.6
3.79,-2.9
3.99,-2.8
4.19,-2.4
4.49,-1.9
4.79,-1.4
5.29,-0.8
5.79,-0.5
6.79,-0.2
7.79,-0.1
9.79,0.0